Conformers of C#C[C@@]1(S)CCC[C@@H]2[C@@H](CC[C@@H]3COCS[C@H]32)C1, calculated (isolated molecules, atoms numbered as in the SMILES, hydrogens last, from a machine-learned potential, ±0.4 kJ/mol)

conformer	shape	ΔE (kJ/mol)
1	C2-C3-S4-H20 -50°; C7 on C8 equatorial; C18 on C9 axial; C13 on C12 equatorial; S16 on C17 equatorial; C11 on C12 equatorial; C8 on C17 equatorial	0.00
2	C2-C3-S4-H20 68°; C7 on C8 equatorial; C18 on C9 axial; C13 on C12 equatorial; S16 on C17 equatorial; C11 on C12 equatorial; C8 on C17 equatorial	2.41
3	C2-C3-S4-H20 178°; C7 on C8 equatorial; C18 on C9 axial; C13 on C12 equatorial; S16 on C17 equatorial; C11 on C12 equatorial; C8 on C17 equatorial	4.53
4	C2-C3-S4-H20 49°	12.46